Distorted molecules, calculated positions (Å) and forces (eV/Å, ±0.009). Atoms in the order of the SMILES, hydrogens last

C[C@H](CS)OS(C)(=O)=O

Energy above the relaxed shape: 1.165 eV

atom  x (Å)   y (Å)   z (Å)   Fx (eV/Å)  Fy (eV/Å)  Fz (eV/Å)
C1    0.396   0.512   -2.118  3.327      -0.015     -3.235
C2    0.355   0.780   -0.707  -4.405     2.138      0.914
C3    1.594   1.095   0.036   1.011      1.692      -0.617
S4    2.858   -0.255  -0.027  -0.523     1.184      0.011
O5    -0.305  -0.378  -0.176  -0.562     -0.528     0.475
S6    -0.888  -0.282  1.272   1.231      -0.900     1.785
C7    -2.052  -1.519  1.192   -1.852     -3.590     -1.656
O8    0.104   -0.764  2.193   0.066      0.611      -0.267
O9    -1.529  0.961   1.538   0.140      0.177      -0.497
H10   1.100   -0.349  -2.274  -0.457     0.767      -0.236
H11   -0.512  0.262   -2.627  -0.781     -0.019     0.331
H12   0.820   1.431   -2.658  -0.419     -1.314     0.664
H13   -0.499  1.630   -0.652  2.223      -1.258     0.659
H14   1.983   1.984   -0.517  0.252      -0.695     0.349
H15   1.357   1.523   1.029   0.360      -0.856     -0.237
H16   2.248   -0.892  0.948   -0.152     -0.568     0.498
H17   -2.865  -1.185  0.477   0.826      -0.545     0.932
H18   -2.466  -1.739  2.194   0.252      0.673      -0.478
H19   -1.650  -2.615  0.839   -0.537     3.045      0.606

O=CN(CC(=O)O)C(=O)O

Energy above the relaxed shape: 0.296 eV

atom  x (Å)   y (Å)   z (Å)   Fx (eV/Å)  Fy (eV/Å)  Fz (eV/Å)
O1    -1.155  -2.222  -0.399  0.466      1.310      -0.582
C2    -0.950  -1.200  -1.037  0.042      -0.811     0.569
N3    0.062   -0.282  -0.730  0.064      0.081      0.203
C4    0.817   -0.512  0.475   -0.450     1.619      0.948
C5    0.045   0.109   1.704   4.878      -3.475     -0.639
O6    -0.984  0.615   1.653   -3.906     2.260      0.016
O7    0.761   -0.173  2.836   -0.712     0.602      -0.292
C8    0.175   0.990   -1.312  1.392      -0.244     1.762
O9    0.940   1.851   -0.900  -1.043     -1.095     -0.612
O10   -0.622  1.099   -2.342  -0.414     1.619      -1.400
H11   -1.515  -0.925  -1.917  -0.213     0.079      -0.225
H12   1.782   -0.005  0.420   -0.120     -0.207     -0.112
H13   0.931   -1.559  0.634   0.073      -0.655     0.129
H14   0.225   0.195   3.555   0.235      -0.127     0.063
H15   -0.471  2.019   -2.668  -0.294     -0.956     0.174